Enthalpies of homolysis (computed, gas phase, 298.15 K, from a machine-learned potential, ±0.5 kcal/mol)

CCCCCCCN(C)C

bond: radicals formed | enthalpy of homolysis (kcal/mol)
- C-C: methyl radical ([CH3]) + [CH2]CCCCCN(C)C | 88.8
- C-C: ethyl radical ([CH2]C) + [CH2]CCCCN(C)C | 87.8
- C-C: [CH2]CC + [CH2]CCCN(C)C | 88.1
- C-C: [CH2]CCC + [CH2]CCN(C)C | 88.0
- C-C: [CH2]CCCC + [CH2]CN(C)C | 87.9
- C-C: [CH2]CCCCC + [CH2]N(C)C | 80.0
- C-N: [CH2]CCCCCC + C[N]C | 78.6
- C-N: CCCCCCC[N]C + methyl radical ([CH3]) | 77.7
- C-H: [CH2]CCCCCCN(C)C + hydrogen atom ([H]) | 100.8
- C-H: C[CH]CCCCCN(C)C + hydrogen atom ([H]) | 98.4
- C-H: CC[CH]CCCCN(C)C + hydrogen atom ([H]) | 98.5
- C-H: CCC[CH]CCCN(C)C + hydrogen atom ([H]) | 98.3
- C-H: CCCC[CH]CCN(C)C + hydrogen atom ([H]) | 98.9
- C-H: CCCCC[CH]CN(C)C + hydrogen atom ([H]) | 98.3
- C-H: CCCCCC[CH]N(C)C + hydrogen atom ([H]) | 92.1
- C-H: [CH2]N(C)CCCCCCC + hydrogen atom ([H]) | 92.2

COC(=O)Cc1ccc([N+](=O)[O-])cc1

- C-O: methyl radical ([CH3]) + [O]C(=O)Cc1ccc([N+](=O)[O-])cc1 | 88.4
- C-O: methoxy radical (C[O]) + O=[C]Cc1ccc([N+](=O)[O-])cc1 | 100.4
- C-C: CO[C]=O + [CH2]c1ccc([N+](=O)[O-])cc1 | 79.7
- C-C: [CH2]C(=O)OC + O=[N+]([O-])c1cc[c]cc1 | 98.9
- C-H: [CH2]OC(=O)Cc1ccc([N+](=O)[O-])cc1 + hydrogen atom ([H]) | 99.8
- C-H: COC(=O)[CH]c1ccc([N+](=O)[O-])cc1 + hydrogen atom ([H]) | 84.5
- C-H: COC(=O)Cc1[c]cc([N+](=O)[O-])cc1 + hydrogen atom ([H]) | 113.5
- C-H: COC(=O)Cc1c[c]c([N+](=O)[O-])cc1 + hydrogen atom ([H]) | 115.5
- C-N: COC(=O)Cc1cc[c]cc1 + O=[N+][O-] | 73.8

c1ccc(Oc2cc(-c3ccccc3)[nH]n2)cc1

- C-O: phenyl radical ([c]1ccccc1) + [O]c1cc(-c2ccccc2)[nH]n1 | 78.5
- C-O: phenoxy radical ([O]c1ccccc1) + [c]1cc(-c2ccccc2)[nH]n1 | 84.7
- C-C: [c]1cc(Oc2ccccc2)n[nH]1 + phenyl radical ([c]1ccccc1) | 125.5
- C-H: [c]1ccc(Oc2cc(-c3ccccc3)[nH]n2)cc1 + hydrogen atom ([H]) | 113.4
- C-H: [c]1cccc(Oc2cc(-c3ccccc3)[nH]n2)c1 + hydrogen atom ([H]) | 112.5
- C-H: [c]1ccccc1Oc1cc(-c2ccccc2)[nH]n1 + hydrogen atom ([H]) | 113.3
- C-H: [c]1c(Oc2ccccc2)n[nH]c1-c1ccccc1 + hydrogen atom ([H]) | 121.0
- C-H: [c]1ccccc1-c1cc(Oc2ccccc2)n[nH]1 + hydrogen atom ([H]) | 112.0
- C-H: [c]1cccc(-c2cc(Oc3ccccc3)n[nH]2)c1 + hydrogen atom ([H]) | 112.9
- C-H: [c]1ccc(-c2cc(Oc3ccccc3)n[nH]2)cc1 + hydrogen atom ([H]) | 113.2
- N-H: C1=C(c2ccccc2)[N]N=C1Oc1ccccc1 + hydrogen atom ([H]) | 94.8

C=CCC(CCSC)N(C)C

- C-C: vinyl radical ([CH]=C) + [CH2]C(CCSC)N(C)C | 100.2
- C-C: allyl radical ([CH2]C=C) + CSCC[CH]N(C)C | 65.8
- C-C: C=CC[CH]N(C)C + [CH2]CSC | 79.7
- C-C: [CH2]C(CC=C)N(C)C + [CH2]SC | 82.2
- C-S: [CH2]CC(CC=C)N(C)C + C[S] | 73.0
- C-S: C=CCC(CC[S])N(C)C + methyl radical ([CH3]) | 72.5
- C-N: C=CC[CH]CCSC + C[N]C | 77.8
- C-N: C=CCC(CCSC)[N]C + methyl radical ([CH3]) | 76.9
- C-H: [CH]=CCC(CCSC)N(C)C + hydrogen atom ([H]) | 111.3
- C-H: C=[C]CC(CCSC)N(C)C + hydrogen atom ([H]) | 107.4
- C-H: C=C[CH]C(CCSC)N(C)C + hydrogen atom ([H]) | 85.8
- C-H: C=CC[C](CCSC)N(C)C + hydrogen atom ([H]) | 91.8
- C-H: C=CCC([CH]CSC)N(C)C + hydrogen atom ([H]) | 97.6
- C-H: C=CCC(C[CH]SC)N(C)C + hydrogen atom ([H]) | 93.2
- C-H: [CH2]SCCC(CC=C)N(C)C + hydrogen atom ([H]) | 93.1
- C-H: [CH2]N(C)C(CC=C)CCSC + hydrogen atom ([H]) | 92.3

NC(=O)CC(N)CF

- C-N: amino radical ([NH2]) + NC(CF)C[C]=O | 100.3
- C-C: N[C]=O + [CH2]C(N)CF | 89.3
- C-C: [CH2]C(N)=O + N[CH]CF | 80.5
- C-N: NC(=O)C[CH]CF + amino radical ([NH2]) | 87.8
- C-C: N[CH]CC(N)=O + [CH2]F | 85.7
- C-F: [CH2]C(N)CC(N)=O + fluorine atom ([F]) | 114.0
- N-H: [NH]C(=O)CC(N)CF + hydrogen atom ([H]) | 114.2
- C-H: NC(=O)[CH]C(N)CF + hydrogen atom ([H]) | 96.5
- C-H: N[C](CF)CC(N)=O + hydrogen atom ([H]) | 91.5
- N-H: [NH]C(CF)CC(N)=O + hydrogen atom ([H]) | 101.6
- C-H: NC(=O)CC(N)[CH]F + hydrogen atom ([H]) | 100.4

O=Cc1ccc(C2CC2)s1

- C-C: formyl radical ([CH]=O) + [c]1ccc(C2CC2)s1 | 104.9
- C-C: O=Cc1cc[c]s1 + [CH]1CC1 | 117.5
- C-H: O=[C]c1ccc(C2CC2)s1 + hydrogen atom ([H]) | 90.1
- C-H: O=Cc1[c]cc(C2CC2)s1 + hydrogen atom ([H]) | 115.7
- C-H: O=Cc1c[c]c(C2CC2)s1 + hydrogen atom ([H]) | 115.5
- C-H: O=Cc1ccc([C]2CC2)s1 + hydrogen atom ([H]) | 93.3
- C-H: O=Cc1ccc(C2[CH]C2)s1 + hydrogen atom ([H]) | 108.4